Bond dissociation enthalpies, computed (isolated molecules, 298.15 K, from a machine-learned potential, ±0.5 kcal/mol)

Fc1ccc(Cl)cn1

{"bond": "C-F", "radicals_formed": "[F] (fluorine atom) + Clc1cc[c]nc1", "bond_dissociation_enthalpy_kcal_per_mol": 126.2}
{"bond": "C-H", "radicals_formed": "Fc1[c]cc(Cl)cn1 + [H] (hydrogen atom)", "bond_dissociation_enthalpy_kcal_per_mol": 115.0}
{"bond": "C-H", "radicals_formed": "Fc1c[c]c(Cl)cn1 + [H] (hydrogen atom)", "bond_dissociation_enthalpy_kcal_per_mol": 114.7}
{"bond": "C-H", "radicals_formed": "Fc1ccc(Cl)[c]n1 + [H] (hydrogen atom)", "bond_dissociation_enthalpy_kcal_per_mol": 110.1}
{"bond": "C-Cl", "radicals_formed": "Fc1cc[c]cn1 + [Cl] (chlorine atom)", "bond_dissociation_enthalpy_kcal_per_mol": 97.0}

C#CCC(=O)CCC

{"bond": "C-H", "radicals_formed": "[C]#CCC(=O)CCC + [H] (hydrogen atom)", "bond_dissociation_enthalpy_kcal_per_mol": 133.6}
{"bond": "C-C", "radicals_formed": "[C]#C + [CH2]C(=O)CCC", "bond_dissociation_enthalpy_kcal_per_mol": 118.3}
{"bond": "C-H", "radicals_formed": "C#CCC(=O)CC[CH2] + [H] (hydrogen atom)", "bond_dissociation_enthalpy_kcal_per_mol": 101.5}
{"bond": "C-H", "radicals_formed": "C#CCC(=O)C[CH]C + [H] (hydrogen atom)", "bond_dissociation_enthalpy_kcal_per_mol": 98.9}
{"bond": "C-H", "radicals_formed": "C#CCC(=O)[CH]CC + [H] (hydrogen atom)", "bond_dissociation_enthalpy_kcal_per_mol": 91.4}
{"bond": "C-C", "radicals_formed": "C#CCC(=O)C[CH2] + [CH3] (methyl radical)", "bond_dissociation_enthalpy_kcal_per_mol": 89.5}
{"bond": "C-C", "radicals_formed": "C#CC[C]=O + [CH2]CC", "bond_dissociation_enthalpy_kcal_per_mol": 85.4}
{"bond": "C-H", "radicals_formed": "C#C[CH]C(=O)CCC + [H] (hydrogen atom)", "bond_dissociation_enthalpy_kcal_per_mol": 84.0}
{"bond": "C-C", "radicals_formed": "C#CCC([CH2])=O + [CH2]C (ethyl radical)", "bond_dissociation_enthalpy_kcal_per_mol": 83.1}
{"bond": "C-C", "radicals_formed": "C#C[CH2] + CCC[C]=O", "bond_dissociation_enthalpy_kcal_per_mol": 71.5}

OB(O)C=C=Cc1ccc(Cl)cc1

{"bond": "B-O", "radicals_formed": "[OH] (hydroxyl radical) + O[B]C=C=Cc1ccc(Cl)cc1", "bond_dissociation_enthalpy_kcal_per_mol": 150.6}
{"bond": "O-H", "radicals_formed": "[O]B(O)C=C=Cc1ccc(Cl)cc1 + [H] (hydrogen atom)", "bond_dissociation_enthalpy_kcal_per_mol": 116.5}
{"bond": "C-H", "radicals_formed": "OB(O)C=C=Cc1c[c]c(Cl)cc1 + [H] (hydrogen atom)", "bond_dissociation_enthalpy_kcal_per_mol": 114.4}
{"bond": "C-H", "radicals_formed": "OB(O)C=C=Cc1[c]cc(Cl)cc1 + [H] (hydrogen atom)", "bond_dissociation_enthalpy_kcal_per_mol": 113.2}
{"bond": "C-Cl", "radicals_formed": "OB(O)C=C=Cc1cc[c]cc1 + [Cl] (chlorine atom)", "bond_dissociation_enthalpy_kcal_per_mol": 97.2}
{"bond": "C-C", "radicals_formed": "[CH]=C=CB(O)O + Clc1cc[c]cc1", "bond_dissociation_enthalpy_kcal_per_mol": 95.7}
{"bond": "C-B", "radicals_formed": "O[B]O + [CH]=C=Cc1ccc(Cl)cc1", "bond_dissociation_enthalpy_kcal_per_mol": 92.1}
{"bond": "C-H", "radicals_formed": "OB(O)C=C=[C]c1ccc(Cl)cc1 + [H] (hydrogen atom)", "bond_dissociation_enthalpy_kcal_per_mol": 85.8}
{"bond": "C-H", "radicals_formed": "OB(O)[C]=C=Cc1ccc(Cl)cc1 + [H] (hydrogen atom)", "bond_dissociation_enthalpy_kcal_per_mol": 79.7}

C=C(C)Cc1cccc(-c2ccc(C#N)cc2)c1

{"bond": "C-C", "radicals_formed": "C=C(C)Cc1cccc(-c2cc[c]cc2)c1 + [C]#N", "bond_dissociation_enthalpy_kcal_per_mol": 134.3}
{"bond": "C-C", "radicals_formed": "C=C(C)Cc1c[c]ccc1 + N#Cc1cc[c]cc1", "bond_dissociation_enthalpy_kcal_per_mol": 118.9}
{"bond": "C-H", "radicals_formed": "C=C(C)Cc1cccc(-c2c[c]c(C#N)cc2)c1 + [H] (hydrogen atom)", "bond_dissociation_enthalpy_kcal_per_mol": 114.3}
{"bond": "C-H", "radicals_formed": "C=C(C)Cc1cccc(-c2[c]cc(C#N)cc2)c1 + [H] (hydrogen atom)", "bond_dissociation_enthalpy_kcal_per_mol": 113.2}
{"bond": "C-H", "radicals_formed": "C=C(C)Cc1[c]ccc(-c2ccc(C#N)cc2)c1 + [H] (hydrogen atom)", "bond_dissociation_enthalpy_kcal_per_mol": 113.1}
{"bond": "C-H", "radicals_formed": "C=C(C)Cc1cc[c]c(-c2ccc(C#N)cc2)c1 + [H] (hydrogen atom)", "bond_dissociation_enthalpy_kcal_per_mol": 112.8}
{"bond": "C-H", "radicals_formed": "C=C(C)Cc1c[c]cc(-c2ccc(C#N)cc2)c1 + [H] (hydrogen atom)", "bond_dissociation_enthalpy_kcal_per_mol": 112.7}
{"bond": "C-H", "radicals_formed": "C=C(C)Cc1[c]c(-c2ccc(C#N)cc2)ccc1 + [H] (hydrogen atom)", "bond_dissociation_enthalpy_kcal_per_mol": 112.6}
{"bond": "C-H", "radicals_formed": "[CH]=C(C)Cc1cccc(-c2ccc(C#N)cc2)c1 + [H] (hydrogen atom)", "bond_dissociation_enthalpy_kcal_per_mol": 112.1}
{"bond": "C-C", "radicals_formed": "C=[C]Cc1cccc(-c2ccc(C#N)cc2)c1 + [CH3] (methyl radical)", "bond_dissociation_enthalpy_kcal_per_mol": 99.9}
{"bond": "C-C", "radicals_formed": "[CH2]C(=C)C + N#Cc1ccc(-c2c[c]ccc2)cc1", "bond_dissociation_enthalpy_kcal_per_mol": 90.7}
{"bond": "C-H", "radicals_formed": "[CH2]C(=C)Cc1cccc(-c2ccc(C#N)cc2)c1 + [H] (hydrogen atom)", "bond_dissociation_enthalpy_kcal_per_mol": 89.5}
{"bond": "C-C", "radicals_formed": "C=[C]C + [CH2]c1cccc(-c2ccc(C#N)cc2)c1", "bond_dissociation_enthalpy_kcal_per_mol": 87.3}
{"bond": "C-H", "radicals_formed": "C=C(C)[CH]c1cccc(-c2ccc(C#N)cc2)c1 + [H] (hydrogen atom)", "bond_dissociation_enthalpy_kcal_per_mol": 82.8}

COCC(=C=O)CF

{"bond": "C-F", "radicals_formed": "[CH2]C(=C=O)COC + [F] (fluorine atom)", "bond_dissociation_enthalpy_kcal_per_mol": 102.4}
{"bond": "C-H", "radicals_formed": "[CH2]OCC(=C=O)CF + [H] (hydrogen atom)", "bond_dissociation_enthalpy_kcal_per_mol": 96.7}
{"bond": "C-H", "radicals_formed": "COCC(=C=O)[CH]F + [H] (hydrogen atom)", "bond_dissociation_enthalpy_kcal_per_mol": 95.0}
{"bond": "C-C", "radicals_formed": "COC[C]=C=O + [CH2]F", "bond_dissociation_enthalpy_kcal_per_mol": 93.2}
{"bond": "C-H", "radicals_formed": "CO[CH]C(=C=O)CF + [H] (hydrogen atom)", "bond_dissociation_enthalpy_kcal_per_mol": 90.9}
{"bond": "C-C", "radicals_formed": "[CH2]OC + O=C=[C]CF", "bond_dissociation_enthalpy_kcal_per_mol": 88.8}
{"bond": "C-O", "radicals_formed": "[CH3] (methyl radical) + [O]CC(=C=O)CF", "bond_dissociation_enthalpy_kcal_per_mol": 84.7}
{"bond": "C-O", "radicals_formed": "C[O] (methoxy radical) + [CH2]C(=C=O)CF", "bond_dissociation_enthalpy_kcal_per_mol": 76.5}

C#Cc1cccnc1S(C)(=O)=O

{"bond": "C-C", "radicals_formed": "[C]#C + CS(=O)(=O)c1[c]cccn1", "bond_dissociation_enthalpy_kcal_per_mol": 139.0}
{"bond": "C-H", "radicals_formed": "[C]#Cc1cccnc1S(C)(=O)=O + [H] (hydrogen atom)", "bond_dissociation_enthalpy_kcal_per_mol": 134.1}
{"bond": "C-H", "radicals_formed": "C#Cc1c[c]cnc1S(C)(=O)=O + [H] (hydrogen atom)", "bond_dissociation_enthalpy_kcal_per_mol": 114.0}
{"bond": "C-H", "radicals_formed": "C#Cc1[c]ccnc1S(C)(=O)=O + [H] (hydrogen atom)", "bond_dissociation_enthalpy_kcal_per_mol": 113.9}
{"bond": "C-H", "radicals_formed": "C#Cc1cc[c]nc1S(C)(=O)=O + [H] (hydrogen atom)", "bond_dissociation_enthalpy_kcal_per_mol": 109.1}
{"bond": "C-H", "radicals_formed": "C#Cc1cccnc1S([CH2])(=O)=O + [H] (hydrogen atom)", "bond_dissociation_enthalpy_kcal_per_mol": 105.1}
{"bond": "C-S", "radicals_formed": "C#Cc1[c]nccc1 + C[S](=O)=O", "bond_dissociation_enthalpy_kcal_per_mol": 73.9}
{"bond": "C-S", "radicals_formed": "C#Cc1cccnc1[S](=O)=O + [CH3] (methyl radical)", "bond_dissociation_enthalpy_kcal_per_mol": 73.5}